Acidities, computed (gas phase, 298.15 K, ±2 kJ/mol)

OB(O)c1cc[nH]c1

ion formed	atom	deprotonation enthalpy (kJ/mol)
OB(O)c1cc[n-]c1	N	1489.1
[O-]B(O)c1cc[nH]c1	O	1497.7

CCCC=NCN

ion formed	atom	deprotonation enthalpy (kJ/mol)
CCCC=NC[NH-]	N	1640.7

O=C(Cc1ccco1)CC(F)(F)F

ion formed	atom	deprotonation enthalpy (kJ/mol)
O=C([CH-]c1ccco1)CC(F)(F)F	C	1422.7
O=C([CH-]C(F)(F)F)Cc1ccco1	C	1441.3

COC(=O)c1nc(C(=O)O)c[nH]1

ion formed	atom	deprotonation enthalpy (kJ/mol)
COC(=O)c1nc(C(=O)O)c[n-]1	N	1362.0
COC(=O)c1nc(C(=O)[O-])c[nH]1	O	1435.8

O=C(Nc1ccccc1)Nc1ncn[nH]1

ion formed	atom	deprotonation enthalpy (kJ/mol)
O=C(Nc1ccccc1)Nc1ncn[n-]1	N	1365.9
O=C([N-]c1ncn[nH]1)Nc1ccccc1	N	1377.1
O=C([N-]c1ccccc1)Nc1ncn[nH]1	N	1381.3